## Reaction enthalpies from bond strengths, computed (isolated molecules, 298.15 K, bond dissociation enthalpies in kJ/mol, ±2 kJ/mol)

COC(=O)CCC(C)SC + hydrogen, [H][H] → methane, C + COC(=O)CCCSC; broken C-C in COC(=O)CCC(C)SC 344.8, H-H in hydrogen, [H][H] 435.4; formed C-H in methane, C 438.0, C-H in COC(=O)CCCSC 390.2; ΔH 780.2 - 828.2 = -48.0 kJ/mol